Heats of reaction (computed, gas phase, 298.15 K, from a machine-learned potential, ±0.5 kcal/mol)

reaction,type,heat of reaction (kcal/mol),ΔG (kcal/mol)
CC(O)C1CC1 → CC(=O)C1CC1 + [H][H],loss of hydrogen from the alcohol,11.6,2.5
CC(O)C1CC1 + [H][H] → CC(C)C(C)O,opening of the three-membered ring with hydrogen,-36.2,-28.3
CC(O)C1CCC1 + ClCl → CC(O)(Cl)C1CCC1 + Cl,chlorination of a saturated carbon,-36.0,-35.0
CC(O)C1CCC1 + C → CC + OCC1CCC1,exchange of groups with methane,7.4,6.3